Calculated bond lengths and angles (gas phase, atoms numbered as in the SMILES, hydrogens last)

CC[C@@H](C=O)/C=C/c1ccc(N)cc1:

bond     length (Å)
C1-C2    1.521
C2-C3    1.524
C3-C4    1.516
C4=O5    1.206
C3-C6    1.502
C6=C7    1.339
C7-C8    1.465
C8:C9    1.396
C9:C10   1.387
C10:C11  1.395
C11-N12  1.394
C11:C13  1.399
C13:C14  1.384
C14:C8   1.399
C1-H15   1.089
C1-H16   1.091
C1-H17   1.089
C2-H18   1.091
C2-H19   1.090
C3-H20   1.097
C4-H21   1.105
C6-H22   1.086
C7-H23   1.086
C9-H24   1.083
C10-H25  1.082
N12-H26  1.006
N12-H27  1.006
C13-H28  1.083
C14-H29  1.081

angle        value (degrees)
C1-C2-C3     112.3
C2-C3-C4     112.0
C2-C3-C6     112.8
C4-C3-C6     107.2
C3-C4-O5     124.7
C3-C6-C7     124.4
C6-C7-C8     126.5
C7-C8-C9     119.5
C7-C8-C14    123.0
C9-C8-C14    117.5
C8-C9-C10    121.7
C9-C10-C11   120.3
C10-C11-N12  120.9
C10-C11-C13  118.5

CC[C@@H](C=O)/C=C\c1ccc(N)cc1:

bond     length (Å)
C1-C2    1.522
C2-C3    1.532
C3-C4    1.510
C4=O5    1.207
C3-C6    1.503
C6=C7    1.342
C7-C8    1.467
C8:C9    1.400
C9:C10   1.387
C10:C11  1.396
C11-N12  1.395
C11:C13  1.397
C13:C14  1.385
C14:C8   1.400
C1-H15   1.090
C1-H16   1.088
C1-H17   1.090
C2-H18   1.094
C2-H19   1.091
C3-H20   1.090
C4-H21   1.108
C6-H22   1.085
C7-H23   1.085
C9-H24   1.080
C10-H25  1.083
N12-H26  1.006
N12-H27  1.006
C13-H28  1.082
C14-H29  1.083

angle        value (degrees)
C1-C2-C3     112.7
C2-C3-C4     109.2
C2-C3-C6     110.6
C4-C3-C6     108.4
C3-C4-O5     125.1
C3-C6-C7     127.2
C6-C7-C8     129.0
C7-C8-C9     124.1
C7-C8-C14    118.4
C9-C8-C14    117.5
C8-C9-C10    121.0
C9-C10-C11   120.9
C10-C11-N12  120.7
C10-C11-C13  118.5

CC[C@@H](C=O)/C=C\c1ccc(OC)cc1:

bond     length (Å)
C1-C2    1.522
C2-C3    1.532
C3-C4    1.511
C4=O5    1.207
C3-C6    1.503
C6=C7    1.341
C7-C8    1.469
C8:C9    1.404
C9:C10   1.383
C10:C11  1.396
C11-O12  1.358
O12-C13  1.414
C11:C14  1.392
C14:C15  1.392
C15:C8   1.395
C1-H16   1.090
C1-H17   1.090
C1-H18   1.088
C2-H19   1.091
C2-H20   1.094
C3-H21   1.090
C4-H22   1.108
C6-H23   1.085
C7-H24   1.085
C9-H25   1.081
C10-H26  1.080
C13-H27  1.085
C13-H28  1.091
C13-H29  1.091
C14-H30  1.079
C15-H31  1.083

angle        value (degrees)
C1-C2-C3     112.6
C2-C3-C4     109.3
C2-C3-C6     110.6
C4-C3-C6     108.2
C3-C4-O5     125.1
C3-C6-C7     127.3
C6-C7-C8     128.8
C7-C8-C9     123.8
C7-C8-C15    118.5
C9-C8-C15    117.7
C8-C9-C10    120.9
C9-C10-C11   120.5
C10-C11-O12  115.9
C10-C11-C14  119.7

CC/C=C/[C@@H](C=O)C(=O)OC:

bond     length (Å)
C1-C2    1.527
C2-C3    1.496
C3=C4    1.333
C4-C5    1.500
C5-C6    1.525
C6=O7    1.202
C5-C8    1.512
C8=O9    1.202
C8-O10   1.338
O10-C11  1.433
C1-H12   1.089
C1-H13   1.089
C1-H14   1.090
C2-H15   1.093
C2-H16   1.091
C3-H17   1.088
C4-H18   1.084
C5-H19   1.092
C6-H20   1.104
C11-H21  1.083
C11-H22  1.087
C11-H23  1.086

angle       value (degrees)
C1-C2-C3    111.8
C2-C3-C4    124.6
C3-C4-C5    123.4
C4-C5-C6    109.1
C4-C5-C8    112.6
C6-C5-C8    108.8
C5-C6-O7    124.6
C5-C8-O9    124.9
C5-C8-O10   110.7
O9-C8-O10   124.4
C8-O10-C11  114.3

CC/C=C/[C@@H](C=O)[C@@H]1CO1:

bond    length (Å)
C1-C2   1.527
C2-C3   1.495
C3=C4   1.333
C4-C5   1.504
C5-C6   1.515
C6=O7   1.206
C5-C8   1.504
C8-C9   1.457
C9-O10  1.433
O10-C8  1.427
C1-H11  1.090
C1-H12  1.088
C1-H13  1.089
C2-H14  1.091
C2-H15  1.093
C3-H16  1.087
C4-H17  1.086
C5-H18  1.095
C6-H19  1.105
C8-H20  1.084
C9-H21  1.082
C9-H22  1.083

angle      value (degrees)
C1-C2-C3   111.6
C2-C3-C4   124.8
C3-C4-C5   124.2
C4-C5-C6   108.8
C4-C5-C8   112.2
C6-C5-C8   111.3
C5-C6-O7   124.4
C5-C8-C9   121.1
C5-C8-O10  115.2
C9-C8-O10  59.6
C8-C9-O10  59.2
C9-O10-C8  61.2

CC/C=C/[C@@H](C=O)[C@H]1CO1:

bond    length (Å)
C1-C2   1.527
C2-C3   1.496
C3=C4   1.333
C4-C5   1.500
C5-C6   1.519
C6=O7   1.207
C5-C8   1.515
C8-C9   1.459
C9-O10  1.436
O10-C8  1.431
C1-H11  1.089
C1-H12  1.089
C1-H13  1.090
C2-H14  1.091
C2-H15  1.093
C3-H16  1.087
C4-H17  1.087
C5-H18  1.092
C6-H19  1.102
C8-H20  1.085
C9-H21  1.082
C9-H22  1.082

angle      value (degrees)
C1-C2-C3   111.9
C2-C3-C4   124.8
C3-C4-C5   124.1
C4-C5-C6   110.5
C4-C5-C8   110.5
C6-C5-C8   109.1
C5-C6-O7   123.2
C5-C8-C9   122.9
C5-C8-O10  115.7
C9-C8-O10  59.6
C8-C9-O10  59.2
C9-O10-C8  61.2